Geometry (computed, gas phase, Å, at the energy minimum)

COC(=O)c1ccc(C(C)C)c(OC(C)=O)c1, C13H16O4

Rotational constants (GHz): 0.721, 0.286, 0.223

33
COC(=O)c1ccc(C(C)C)c(OC(C)=O)c1
C 4.583 0.114 -2.960
O 3.467 0.068 -2.065
C 2.371 0.697 -2.519
O 2.325 1.259 -3.585
C 1.236 0.619 -1.564
C 0.041 1.250 -1.903
C -1.037 1.196 -1.034
C -0.966 0.518 0.187
C -2.158 0.473 1.112
C -3.307 -0.310 0.477
C -2.604 1.880 1.507
C 0.241 -0.107 0.489
O 0.418 -0.759 1.712
C -0.138 -1.997 1.826
C 0.171 -2.580 3.171
O -0.777 -2.518 0.956
C 1.335 -0.066 -0.358
H 4.335 -0.377 -3.897
H 4.862 1.145 -3.162
H 5.384 -0.409 -2.452
H -0.024 1.775 -2.844
H -1.959 1.690 -1.307
H -1.857 -0.045 2.023
H -3.654 0.185 -0.431
H -4.148 -0.372 1.167
H -2.990 -1.319 0.219
H -1.790 2.437 1.971
H -2.944 2.442 0.637
H -3.432 1.826 2.213
H -0.102 -1.875 3.953
H 1.241 -2.761 3.246
H -0.371 -3.511 3.291
H 2.249 -0.565 -0.075

C=CC/C=C/N(C)CO, C7H13NO

Rotational constants (GHz): 2.832, 0.762, 0.711

22
C=CC/C=C/N(C)CO
C 0.091 -0.488 3.049
C 1.301 -0.018 2.749
C 1.829 0.214 1.359
C 0.954 -0.306 0.263
C 0.437 0.490 -0.682
N -0.313 0.106 -1.790
C -0.688 -1.290 -1.871
C -1.330 1.037 -2.182
O -2.489 1.025 -1.362
H -0.213 -0.622 4.076
H -0.621 -0.746 2.277
H 1.981 0.231 3.556
H 1.996 1.287 1.220
H 2.821 -0.245 1.296
H 0.760 -1.371 0.248
H 0.627 1.559 -0.643
H -1.246 -1.449 -2.790
H -1.308 -1.606 -1.026
H 0.210 -1.905 -1.894
H -0.883 2.032 -2.203
H -1.686 0.779 -3.176
H -2.227 1.284 -0.475

CSC[C@H](Br)C1CC1, C6H11BrS

Rotational constants (GHz): 1.645, 0.689, 0.523

19
CSC[C@H](Br)C1CC1
C 1.284 2.112 -0.472
S 2.229 0.610 -0.165
C 1.285 -0.597 -1.128
C 0.178 -1.273 -0.338
Br -0.518 -2.735 -1.474
C -0.966 -0.404 0.067
C -0.946 0.236 1.433
C -1.891 -0.892 1.142
H 1.809 2.917 0.038
H 1.254 2.331 -1.538
H 0.276 2.035 -0.075
H 0.882 -0.110 -2.016
H 2.002 -1.346 -1.458
H 0.591 -1.787 0.528
H -1.413 0.164 -0.739
H -0.089 0.037 2.059
H -1.358 1.230 1.526
H -2.940 -0.668 1.041
H -1.670 -1.859 1.570